**Bond lengths and angles (computed, gas phase, atoms numbered as in the SMILES, hydrogens last)**

C[Si](C)(C)c1nccc2ccc(C(=O)Nc3ccn[nH]3)cc12:

bond: length (Å)
- C1-Si2: 1.871
- Si2-C3: 1.873
- Si2-C4: 1.857
- Si2-C5: 1.902
- C5:N6: 1.327
- N6:C7: 1.359
- C7:C8: 1.368
- C8:C9: 1.412
- C9:C10: 1.418
- C10:C11: 1.368
- C11:C12: 1.416
- C12-C13: 1.491
- C13=O14: 1.222
- C13-N15: 1.365
- N15-C16: 1.392
- C16:C17: 1.379
- C17:C18: 1.408
- C18:N19: 1.327
- N19:N20: 1.348
- C12:C21: 1.375
- C21:C22: 1.416
- C22:C5: 1.433
- C22:C9: 1.415
- N20:C16: 1.347

angle: value (degrees)
- C1-Si2-C3: 110.2
- C1-Si2-C4: 109.7
- C1-Si2-C5: 110.0
- C3-Si2-C4: 109.5
- C3-Si2-C5: 109.8
- C4-Si2-C5: 107.6
- Si2-C5-N6: 113.7
- Si2-C5-C22: 125.1
- N6-C5-C22: 121.3
- C5-N6-C7: 119.1
- N6-C7-C8: 123.9
- C7-C8-C9: 119.0
- C8-C9-C10: 122.8
- C8-C9-C22: 117.6

C[Si](C)(C)c1nccnc1[C@@H](CCc1nncc(Cl)n1)[Si](C)(C)C:

bond: length (Å)
- C1-Si2: 1.861
- Si2-C3: 1.866
- Si2-C4: 1.875
- Si2-C5: 1.903
- C5:N6: 1.349
- N6:C7: 1.331
- C7:C8: 1.386
- C8:N9: 1.331
- N9:C10: 1.341
- C10-C11: 1.500
- C11-C12: 1.534
- C12-C13: 1.531
- C13-C14: 1.495
- C14:N15: 1.330
- N15:N16: 1.337
- N16:C17: 1.319
- C17:C18: 1.401
- C18-Cl19: 1.720
- C18:N20: 1.303
- C11-Si21: 1.902
- Si21-C22: 1.870
- Si21-C23: 1.869
- Si21-C24: 1.865
- C10:C5: 1.412
- N20:C14: 1.352

angle: value (degrees)
- C1-Si2-C3: 110.6
- C1-Si2-C4: 109.2
- C1-Si2-C5: 106.6
- C3-Si2-C4: 108.1
- C3-Si2-C5: 105.9
- C4-Si2-C5: 116.4
- Si2-C5-N6: 107.9
- Si2-C5-C10: 132.3
- N6-C5-C10: 119.8
- C5-N6-C7: 118.3
- N6-C7-C8: 121.3
- C7-C8-N9: 121.8
- C8-N9-C10: 117.5
- N9-C10-C11: 115.7

C[Si](C)(C)c1ncnc(N)c1N:

bond: length (Å)
- C1-Si2: 1.876
- Si2-C3: 1.862
- Si2-C4: 1.862
- Si2-C5: 1.891
- C5:N6: 1.365
- N6:C7: 1.319
- C7:N8: 1.339
- N8:C9: 1.322
- C9-N10: 1.378
- C9:C11: 1.413
- C11-N12: 1.405
- C11:C5: 1.385

angle: value (degrees)
- C1-Si2-C3: 109.2
- C1-Si2-C4: 109.2
- C1-Si2-C5: 113.6
- C3-Si2-C4: 110.9
- C3-Si2-C5: 107.0
- C4-Si2-C5: 106.9
- Si2-C5-N6: 109.5
- Si2-C5-C11: 130.4
- N6-C5-C11: 120.1
- C5-N6-C7: 117.4
- N6-C7-N8: 126.9
- C7-N8-C9: 116.0
- N8-C9-N10: 118.4
- N8-C9-C11: 122.4

C[Si](C)(C)c1ncnn1/C=N/[C@@H](CO)c1nnsn1:

bond: length (Å)
- C1-Si2: 1.860
- Si2-C3: 1.864
- Si2-C4: 1.862
- Si2-C5: 1.898
- C5:N6: 1.327
- N6:C7: 1.364
- C7:N8: 1.312
- N8:N9: 1.361
- N9-C10: 1.391
- C10=N11: 1.263
- N11-C12: 1.454
- C12-C13: 1.525
- C13-O14: 1.409
- C12-C15: 1.503
- C15:N16: 1.371
- N16:N17: 1.292
- N17:S18: 1.655
- S18:N19: 1.619
- N9:C5: 1.372
- N19:C15: 1.318

angle: value (degrees)
- C1-Si2-C3: 109.7
- C1-Si2-C4: 109.8
- C1-Si2-C5: 103.8
- C3-Si2-C4: 112.7
- C3-Si2-C5: 110.4
- C4-Si2-C5: 110.1
- Si2-C5-N6: 121.6
- Si2-C5-N9: 130.8
- N6-C5-N9: 107.6
- C5-N6-C7: 104.4
- N6-C7-N8: 115.1
- C7-N8-N9: 102.1
- N8-N9-C10: 118.1
- N8-N9-C5: 110.9

C[Si](C)(C)c1ncnnc1[N+](=O)[O-]:

bond: length (Å)
- C1-Si2: 1.859
- Si2-C3: 1.863
- Si2-C4: 1.858
- Si2-C5: 1.920
- C5:N6: 1.338
- N6:C7: 1.338
- C7:N8: 1.329
- N8:N9: 1.332
- N9:C10: 1.312
- C10-N11: 1.471
- N11=O12: 1.213
- N11-O13: 1.226
- C10:C5: 1.402

angle: value (degrees)
- C1-Si2-C3: 110.0
- C1-Si2-C4: 111.0
- C1-Si2-C5: 104.4
- C3-Si2-C4: 113.0
- C3-Si2-C5: 109.7
- C4-Si2-C5: 108.3
- Si2-C5-N6: 116.1
- Si2-C5-C10: 128.7
- N6-C5-C10: 115.1
- C5-N6-C7: 116.9
- N6-C7-N8: 127.3
- C7-N8-N9: 117.1
- N8-N9-C10: 117.3
- N9-C10-N11: 113.9